A relaxed molecule: computed positions (Å); atoms in no particular order

atom x y z
H1 -0.685 -0.522 4.261
H2 -0.462 1.684 -2.665
C3 -1.096 1.367 -0.587
H4 3.483 -1.178 0.398
H5 2.922 0.060 -1.590
H6 0.318 0.544 0.766
C7 -0.940 -1.251 2.126
C8 -0.804 -0.865 3.263
O9 -0.636 2.690 -0.805
C10 -0.676 -1.037 -0.285
H11 -0.812 -1.458 -1.272
C12 -1.186 1.968 -1.915
O13 0.999 0.434 -1.176
H14 -1.994 1.294 0.018
H15 1.761 -1.036 1.059
C16 2.184 -0.127 -0.824
H17 -2.142 2.333 -2.266
C18 2.474 -0.816 0.280
C19 -0.057 0.328 -0.237
H20 -1.557 -2.690 0.662
C21 -1.091 -1.722 0.788

Bonds of each atom but hydrogen, with their lengths:
C3: O9 1.418, C12 1.460, H14 1.085, C19 1.510
C7: C8 1.208, C21 1.426
C8: H1 1.062, C7 1.208
O9: C3 1.418, C12 1.434
C10: H11 1.082, C19 1.500, C21 1.339
C12: H2 1.080, C3 1.460, O9 1.434, H17 1.082
O13: C16 1.358, C19 1.417
C16: H5 1.080, O13 1.358, C18 1.333
C18: H4 1.078, H15 1.079, C16 1.333
C19: C3 1.510, H6 1.092, C10 1.500, O13 1.417
C21: C7 1.426, C10 1.339, H20 1.082

Double bonds: C10=C21, C16=C18
Triple bond: C7#C8

C19 [C@@H]: H6, O13, C3 clockwise seen from C10
C21=C10 Z: C7 and C19 on the same side

SMILES: C#C/C=C\[C@@H](OC=C)[C@@H]1CO1

Atoms in the order of the SMILES: C8, C7, C21, C10, C19, O13, C16, C18, C3, C12, O9